# Vibrations of CN(/C=C/CN)CN, C5H13N3, calculated (gas phase, harmonic)

Frequencies (harmonic, cm-1): 59, 93, 131, 150, 186, 259, 283, 294, 322, 366, 407, 486, 547, 584, 807, 816, 851, 897, 906, 944, 972, 1046, 1083, 1097, 1146, 1153, 1173, 1192, 1238, 1303, 1320, 1370, 1372, 1402, 1422, 1432, 1459, 1493, 1494, 1515, 1526, 1651, 1668, 1711, 2978, 2980, 3048, 3064, 3082, 3116, 3127, 3139, 3185, 3497, 3506, 3588, 3594
Zero-point energy: 500 kJ/mol
Entropy at 298.15 K (vibrations below 60 cm^-1 counted as 60): 404.1 J/(mol K)
Rotational constants (GHz): 3.739, 0.925, 0.851